**Calculated vibrations (gas phase, harmonic)**

**CSc1ccc(N(C)C)cn1, C8H12N2S**

Vibrational wavenumbers, cm⁻¹: 46, 66, 78, 147, 168, 182, 204, 220, 272, 324, 365, 390, 418, 472, 488, 533, 620, 647, 746, 748, 800, 829, 900, 963, 967, 983, 990, 1029, 1084, 1131, 1139, 1163, 1184, 1206, 1246, 1301, 1326, 1359, 1373, 1420, 1451, 1464, 1482, 1484, 1497, 1500, 1515, 1526, 1536, 1590, 1645, 2978, 2984, 3060, 3091, 3092, 3135, 3143, 3157, 3161, 3190, 3203, 3222
Zero-point energy: 500.2 kJ/mol
Entropy at 298.15 K (vibrations below 60 cm^-1 counted as 60): 447.7 J/(mol K)
Rotational constants (GHz): 2.816, 0.475, 0.411

**CO[C@H]1CC[C@H]2[C@H]3SCC[C@H](P(C)C)[C@H]3C[C@@H](F)[C@@H]21, C15H26FOPS**

Vibrational wavenumbers, cm⁻¹: 29, 39, 55, 74, 102, 108, 132, 160, 182, 194, 198, 204, 213, 224, 229, 245, 262, 276, 286, 289, 304, 388, 397, 410, 442, 465, 483, 507, 516, 550, 610, 659, 669, 691, 708, 726, 733, 750, 820, 828, 857, 872, 889, 908, 917, 925, 930, 959, 964, 968, 1000, 1008, 1023, 1036, 1069, 1076, 1082, 1096, 1118, 1130, 1135, 1145, 1153, 1166, 1175, 1186, 1198, 1215, 1226, 1241, 1248, 1256, 1281, 1293, 1298, 1305, 1314, 1316, 1322, 1330, 1331, 1336, 1342, 1371, 1372, 1378, 1382, 1390, 1397, 1405, 1424, 1465, 1470, 1472, 1476, 1483, 1483, 1487, 1493, 1497, 1503, 1506, 1516, 2964, 2985, 2988, 2993, 3007, 3020, 3021, 3022, 3037, 3042, 3043, 3045, 3046, 3052, 3054, 3076, 3082, 3098, 3106, 3107, 3109, 3110, 3128, 3128, 3130, 3140
Zero-point energy: 1030.6 kJ/mol
Entropy at 298.15 K (vibrations below 60 cm^-1 counted as 60): 601.2 J/(mol K)
Rotational constants (GHz): 0.609, 0.182, 0.175